Effects of one substituent (calculated, isolated molecules, 298.15 K, ±2 kJ/mol)

Bond dissociation enthalpy:

substituent: molecule | product | bond dissociation enthalpy (kJ/mol)
methoxycarbonyl: COC(=O)c1ncccc1NC(C)=O | COC(=O)c1n[c]ccc1NC(C)=O + [H] | 451.6
hydroxymethyl: CC(=O)Nc1cccnc1CO | CC(=O)Nc1cc[c]nc1CO + [H] | 453.9
sulfooxy: CC(=O)Nc1cccnc1OS(=O)(=O)O | CC(=O)Nc1cc[c]nc1OS(=O)(=O)O + [H] | 468.0
methylsulfonyl: CC(=O)Nc1cccnc1S(C)(=O)=O | CC(=O)Nc1cc[c]nc1S(C)(=O)=O + [H] | 457.9
acetoxy: CC(=O)Nc1cccnc1OC(C)=O | CC(=O)Nc1cc[c]nc1OC(C)=O + [H] | 458.1
methoxy: COc1ncccc1NC(C)=O | COc1n[c]ccc1NC(C)=O + [H] | 457.7
fluoro: CC(=O)Nc1cccnc1F | CC(=O)Nc1cc[c]nc1F + [H] | 460.5
diazomethyl: CC(=O)Nc1cccnc1C=[N+]=[N-] | CC(=O)Nc1cc[c]nc1C=[N+]=[N-] + [H] | 452.9
hydroxy: CC(=O)Nc1cccnc1O | CC(=O)Nc1cc[c]nc1O + [H] | 459.8
dimethylphosphoryl: CC(=O)Nc1cccnc1P(C)(C)=O | CC(=O)Nc1cc[c]nc1P(C)(C)=O + [H] | 454.2
nitrooxy: CC(=O)Nc1cccnc1O[N+](=O)[O-] | CC(=O)Nc1cc[c]nc1O[N+](=O)[O-] + [H] | 458.9
4-chlorophenyl: CC(=O)Nc1cccnc1-c1ccc(Cl)cc1 | CC(=O)Nc1cc[c]nc1-c1ccc(Cl)cc1 + [H] | 452.6

fluoro: CN(C)CNC(=O)NCF | CN(C)[CH]NC(=O)NCF + [H] | 389.0
H: CNC(=O)NCN(C)C | CNC(=O)N[CH]N(C)C + [H] | 380.2
phenyl: CN(C)CNC(=O)NCc1ccccc1 | CN(C)[CH]NC(=O)NCc1ccccc1 + [H] | 387.5
dimethylamino: CN(C)CNC(=O)NCN(C)C | CN(C)[CH]NC(=O)NCN(C)C + [H] | 388.6
carbamoyl: CN(C)CNC(=O)NCC(N)=O | CN(C)[CH]NC(=O)NCC(N)=O + [H] | 387.9
ethyl: CCCNC(=O)NCN(C)C | CCCNC(=O)N[CH]N(C)C + [H] | 387.3
acetamido: CC(=O)NCNC(=O)NCN(C)C | CC(=O)NCNC(=O)N[CH]N(C)C + [H] | 385.8
hydroxymethyl: CN(C)CNC(=O)NCCO | CN(C)[CH]NC(=O)NCCO + [H] | 388.2
acetoxy: CC(=O)OCNC(=O)NCN(C)C | CC(=O)OCNC(=O)N[CH]N(C)C + [H] | 377.1
aminomethyl: CN(C)CNC(=O)NCCN | CN(C)[CH]NC(=O)NCCN + [H] | 388.6
vinyl: C=CCNC(=O)NCN(C)C | C=CCNC(=O)N[CH]N(C)C + [H] | 388.1
trifluoromethyl: CN(C)CNC(=O)NCC(F)(F)F | CN(C)[CH]NC(=O)NCC(F)(F)F + [H] | 386.4

Exchange of bromine for chlorine with Cl:

substituent: molecule | product | reaction enthalpy (kJ/mol)
2-furyl: CC(C)(C)C(Br)Cc1ccco1 | CC(C)(C)C(Cl)Cc1ccco1 + Br | 7.8
cyclobutyl: CC(C)(C)C(Br)CC1CCC1 | CC(C)(C)C(Cl)CC1CCC1 + Br | 7.6
mercapto: CC(C)(C)C(Br)CS | CC(C)(C)C(Cl)CS + Br | 7.2
hydroxymethyl: CC(C)(C)C(Br)CCO | CC(C)(C)C(Cl)CCO + Br | 7.3
methyl: CCC(Br)C(C)(C)C | CCC(Cl)C(C)(C)C + Br | 7.1
H: CC(Br)C(C)(C)C | CC(Cl)C(C)(C)C + Br | 7.2